Conformers, calculated (isolated molecules, atoms numbered as in the SMILES, hydrogens last, from a machine-learned potential, ±0.1 kcal/mol)

**S[C@H]1CCC[C@H]2CCCN[C@H]21**

| conformer | shape | relative energy (kcal/mol) |
| --- | --- | --- |
| 1 | H12-S1-C2-C3 173°; S1 on C2 equatorial; C7 on C6 equatorial; N10 on C11 axial; C5 on C6 axial; C2 on C11 equatorial | 0.00 |
| 2 | H12-S1-C2-C3 44°; S1 on C2 equatorial; C7 on C6 equatorial; N10 on C11 axial; C5 on C6 axial; C2 on C11 equatorial | 0.97 |
| 3 | H12-S1-C2-C3 177° | 6.82 |
| 4 | H12-S1-C2-C3 172° | 8.04 |

**S[C@H]1CCC[C@H]2CCCN[C@@H]21**

| conformer | shape | relative energy (kcal/mol) |
| --- | --- | --- |
| 1 | H12-S1-C2-C3 -162°; S1 on C2 equatorial; C7 on C6 equatorial; N10 on C11 equatorial; C5 on C6 equatorial; C2 on C11 equatorial | 0.00 |
| 2 | H12-S1-C2-C3 37°; S1 on C2 equatorial; C7 on C6 equatorial; N10 on C11 equatorial; C5 on C6 equatorial; C2 on C11 equatorial | 1.29 |
| 3 | H12-S1-C2-C3 -64° | 5.30 |
| 4 | H12-S1-C2-C3 73° | 5.36 |

**S[C@H]1CCC[C@@H]2CCCN[C@H]21**

| conformer | shape | relative energy (kcal/mol) |
| --- | --- | --- |
| 1 | H12-S1-C2-C3 -157°; S1 on C2 axial; C7 on C6 equatorial; N10 on C11 equatorial; C5 on C6 equatorial; C2 on C11 equatorial | 0.00 |
| 2 | H12-S1-C2-C3 152°; S1 on C2 axial; C7 on C6 equatorial; N10 on C11 equatorial; C5 on C6 equatorial; C2 on C11 equatorial | 0.31 |
| 3 | H12-S1-C2-C3 -59° | 6.93 |

**S[C@H]1CCC[C@H]2CCSC[C@H]2C1**

| conformer | shape | relative energy (kcal/mol) |
| --- | --- | --- |
| 1 | H13-S1-C2-C3 -64°; C5 on C6 axial; C12 on C11 equatorial | 0.00 |
| 2 | H13-S1-C2-C3 -169°; C5 on C6 equatorial; C12 on C11 axial | 0.03 |
| 3 | H13-S1-C2-C3 52° | 1.91 |
| 4 | H13-S1-C2-C3 -178° | 2.13 |
| 5 | H13-S1-C2-C3 -65°; C5 on C6 axial; C12 on C11 equatorial | 2.70 |

**S[C@H]1CCC[C@H]2CCSC[C@@H]2C1**

| conformer | shape | relative energy (kcal/mol) |
| --- | --- | --- |
| 1 | H13-S1-C2-C3 53°; C5 on C6 equatorial; C12 on C11 equatorial | 0.00 |
| 2 | H13-S1-C2-C3 -178°; C5 on C6 equatorial; C12 on C11 equatorial | 0.27 |
| 3 | H13-S1-C2-C3 -55°; C5 on C6 equatorial; C12 on C11 equatorial | 0.56 |
| 4 | H13-S1-C2-C3 -173° | 3.05 |
| 5 | H13-S1-C2-C3 63° | 3.06 |

**S[C@H]1CCC[C@@H]2CCSC[C@H]2C1**

| conformer | shape | relative energy (kcal/mol) |
| --- | --- | --- |
| 1 | H13-S1-C2-C3 170°; C5 on C6 equatorial; C12 on C11 equatorial | 0.00 |
| 2 | H13-S1-C2-C3 50°; C5 on C6 equatorial; C12 on C11 equatorial | 0.07 |
| 3 | H13-S1-C2-C3 -65° | 3.65 |
| 4 | H13-S1-C2-C3 49° | 3.75 |
| 5 | H13-S1-C2-C3 62° | 4.88 |